Bond strengths (computed, isolated molecules, 298.15 K, ±2 kJ/mol)

O=P(O)(O)OC=Cc1ccc(C(F)(F)F)cc1:

{"bond": "O-P", "radicals_formed": "O=[P](O)O + [O]C=Cc1ccc(C(F)(F)F)cc1", "bond_dissociation_enthalpy_kj_per_mol": 341.6}
{"bond": "C-O", "radicals_formed": "[O]P(=O)(O)O + [CH]=Cc1ccc(C(F)(F)F)cc1", "bond_dissociation_enthalpy_kj_per_mol": 436.2}
{"bond": "C-H", "radicals_formed": "O=P(O)(O)OC=[C]c1ccc(C(F)(F)F)cc1 + [H] (hydrogen atom)", "bond_dissociation_enthalpy_kj_per_mol": 448.5}
{"bond": "C-C", "radicals_formed": "O=P(O)(O)OC=Cc1cc[c]cc1 + F[C](F)F", "bond_dissociation_enthalpy_kj_per_mol": 464.1}
{"bond": "C-H", "radicals_formed": "O=P(O)(O)O[C]=Cc1ccc(C(F)(F)F)cc1 + [H] (hydrogen atom)", "bond_dissociation_enthalpy_kj_per_mol": 467.3}
{"bond": "C-H", "radicals_formed": "O=P(O)(O)OC=Cc1[c]cc(C(F)(F)F)cc1 + [H] (hydrogen atom)", "bond_dissociation_enthalpy_kj_per_mol": 474.6}
{"bond": "C-H", "radicals_formed": "O=P(O)(O)OC=Cc1c[c]c(C(F)(F)F)cc1 + [H] (hydrogen atom)", "bond_dissociation_enthalpy_kj_per_mol": 477.5}
{"bond": "O-H", "radicals_formed": "[O]P(=O)(O)OC=Cc1ccc(C(F)(F)F)cc1 + [H] (hydrogen atom)", "bond_dissociation_enthalpy_kj_per_mol": 484.1}
{"bond": "C-F", "radicals_formed": "O=P(O)(O)OC=Cc1ccc([C](F)F)cc1 + [F] (fluorine atom)", "bond_dissociation_enthalpy_kj_per_mol": 492.4}
{"bond": "C-C", "radicals_formed": "[CH]=COP(=O)(O)O + FC(F)(F)c1cc[c]cc1", "bond_dissociation_enthalpy_kj_per_mol": 501.1}
{"bond": "O-P", "radicals_formed": "O=[P](O)OC=Cc1ccc(C(F)(F)F)cc1 + [OH] (hydroxyl radical)", "bond_dissociation_enthalpy_kj_per_mol": 515.4}

CC(C)(C)CC(O)CC=O:

{"bond": "C-C", "radicals_formed": "CC(C)(C)C[CH]O + [CH2]C=O", "bond_dissociation_enthalpy_kj_per_mol": 336.4}
{"bond": "C-C", "radicals_formed": "[CH2]C(C)(C)C + O=CC[CH]O", "bond_dissociation_enthalpy_kj_per_mol": 357.1}
{"bond": "C-C", "radicals_formed": "[CH3] (methyl radical) + C[C](C)CC(O)CC=O", "bond_dissociation_enthalpy_kj_per_mol": 357.5}
{"bond": "C-C", "radicals_formed": "C[C](C)C (tert-butyl radical) + [CH2]C(O)CC=O", "bond_dissociation_enthalpy_kj_per_mol": 359.8}
{"bond": "C-C", "radicals_formed": "[CH2]C(O)CC(C)(C)C + [CH]=O (formyl radical)", "bond_dissociation_enthalpy_kj_per_mol": 360.6}
{"bond": "C-H", "radicals_formed": "CC(C)(C)CC(O)C[C]=O + [H] (hydrogen atom)", "bond_dissociation_enthalpy_kj_per_mol": 376.1}
{"bond": "C-H", "radicals_formed": "CC(C)(C)C[C](O)CC=O + [H] (hydrogen atom)", "bond_dissociation_enthalpy_kj_per_mol": 387.1}
{"bond": "C-H", "radicals_formed": "CC(C)(C)CC(O)[CH]C=O + [H] (hydrogen atom)", "bond_dissociation_enthalpy_kj_per_mol": 387.7}
{"bond": "C-O", "radicals_formed": "CC(C)(C)C[CH]CC=O + [OH] (hydroxyl radical)", "bond_dissociation_enthalpy_kj_per_mol": 401.1}
{"bond": "C-H", "radicals_formed": "CC(C)(C)[CH]C(O)CC=O + [H] (hydrogen atom)", "bond_dissociation_enthalpy_kj_per_mol": 415.7}
{"bond": "C-H", "radicals_formed": "[CH2]C(C)(C)CC(O)CC=O + [H] (hydrogen atom)", "bond_dissociation_enthalpy_kj_per_mol": 428.2}
{"bond": "O-H", "radicals_formed": "CC(C)(C)CC([O])CC=O + [H] (hydrogen atom)", "bond_dissociation_enthalpy_kj_per_mol": 450.6}